## Conformers, calculated (gas phase, atoms numbered as in the SMILES, hydrogens last, machine-learned potential, ±0.004 eV)

### C[S@](=O)/C=C\B(O)O

| conformer | shape | ΔE (eV) |
| --- | --- | --- |
| 1 | C1-S2-C4-C5 116°; C4-C5-B6-O7 178°; C5-B6-O7-H14 180°; C5-B6-O8-H15 3°; hydrogen bond O8-H···O3 1.69 Å | 0.000 |
| 2 | C1-S2-C4-C5 -112°; C4-C5-B6-O7 -5°; C5-B6-O7-H14 -1°; C5-B6-O8-H15 180° | 0.218 |
| 3 | C1-S2-C4-C5 -108°; C4-C5-B6-O7 -8°; C5-B6-O7-H14 -2°; C5-B6-O8-H15 0° | 0.347 |
| 4 | C1-S2-C4-C5 -91°; C4-C5-B6-O7 19°; C5-B6-O7-H14 -176°; C5-B6-O8-H15 -179° | 0.388 |

### O=[N+]([O-])c1ccc(/C=C/B(O)O)cc1

| conformer | shape | ΔE (eV) |
| --- | --- | --- |
| 1 | O1-N2-C4-C5 2°; C6-C7-C8-C9 3°; C8-C9-B10-O11 180°; C9-B10-O11-H19 0°; C9-B10-O12-H20 180° | 0.000 |
| 2 | O1-N2-C4-C5 0°; C6-C7-C8-C9 2°; C8-C9-B10-O11 180°; C9-B10-O11-H19 180°; C9-B10-O12-H20 0° | 0.029 |
| 3 | O1-N2-C4-C5 -1°; C6-C7-C8-C9 3°; C8-C9-B10-O11 -180°; C9-B10-O11-H19 -180°; C9-B10-O12-H20 -180° | 0.092 |

### O=[N+]([O-])c1ccc(/C=C\B(O)O)cc1

| conformer | shape | ΔE (eV) |
| --- | --- | --- |
| 1 | O1-N2-C4-C5 -180°; C6-C7-C8-C9 137°; C8-C9-B10-O11 163°; C9-B10-O11-H19 178°; C9-B10-O12-H20 3° | 0.000 |
| 2 | O1-N2-C4-C5 3°; C6-C7-C8-C9 -141°; C8-C9-B10-O11 17°; C9-B10-O11-H19 177°; C9-B10-O12-H20 3° | 0.061 |
| 3 | O1-N2-C4-C5 178°; C6-C7-C8-C9 -38°; C8-C9-B10-O11 -36°; C9-B10-O11-H19 2°; C9-B10-O12-H20 -3° | 0.097 |
| 4 | O1-N2-C4-C5 1°; C6-C7-C8-C9 -139°; C8-C9-B10-O11 6°; C9-B10-O11-H19 176°; C9-B10-O12-H20 -178° | 0.163 |